Calculated bond dissociation enthalpy by substituent (gas phase, 298.15 K, from a machine-learned potential, ±2 kJ/mol):

| substituent | molecule | product | bond dissociation enthalpy (kJ/mol) |
| --- | --- | --- | --- |
| dimethoxyphosphoryl | COP(=O)(OC)c1ncccc1CO | COP(=O)(OC)c1nc[c]cc1CO + [H] | 473.1 |
| aminomethyl | NCc1ncccc1CO | NCc1nc[c]cc1CO + [H] | 473.8 |
| methoxymethyl | COCc1ncccc1CO | COCc1nc[c]cc1CO + [H] | 473.8 |
| formyl | O=Cc1ncccc1CO | O=Cc1nc[c]cc1CO + [H] | 474.6 |
| carbamoyl | NC(=O)c1ncccc1CO | NC(=O)c1nc[c]cc1CO + [H] | 475.5 |
| methylsulfonyl | CS(=O)(=O)c1ncccc1CO | CS(=O)(=O)c1nc[c]cc1CO + [H] | 476.2 |
| hydroxymethyl | OCc1cccnc1CO | OCc1c[c]cnc1CO + [H] | 476.3 |
| nitro | O=[N+]([O-])c1ncccc1CO | O=[N+]([O-])c1nc[c]cc1CO + [H] | 478.0 |